**Computed bond strengths (isolated molecules, 298.15 K, from a machine-learned potential, ±0.6 kcal/mol)**

CC(=O)CC1C=CC(OC(F)(F)F)C=C1:

bond: radicals formed; bond dissociation enthalpy (kcal/mol)
- C-C: [CH3] + O=[C]CC1C=CC(OC(F)(F)F)C=C1; 85.2
- C-C: C[C]=O + [CH2]C1C=CC(OC(F)(F)F)C=C1; 84.9
- C-C: [CH2]C(C)=O + FC(F)(F)OC1C=C[CH]C=C1; 60.6
- C-O: CC(=O)CC1C=C[CH]C=C1 + [O]C(F)(F)F; 74.9
- C-O: CC(=O)CC1C=CC([O])C=C1 + F[C](F)F; 105.2
- C-F: CC(=O)CC1C=CC(O[C](F)F)C=C1 + [F]; 128.0
- C-H: [CH2]C(=O)CC1C=CC(OC(F)(F)F)C=C1 + [H]; 96.5
- C-H: CC(=O)[CH]C1C=CC(OC(F)(F)F)C=C1 + [H]; 93.1
- C-H: CC(=O)C[C]1C=CC(OC(F)(F)F)C=C1 + [H]; 75.8
- C-H: CC(=O)CC1[C]=CC(OC(F)(F)F)C=C1 + [H]; 110.1
- C-H: CC(=O)CC1C=[C]C(OC(F)(F)F)C=C1 + [H]; 111.8
- C-H: CC(=O)CC1C=C[C](OC(F)(F)F)C=C1 + [H]; 76.7

CC(=O)CC1C=CC(c2ccco2)C=C1:

- C-C: [CH3] + O=[C]CC1C=CC(c2ccco2)C=C1; 84.6
- C-C: C[C]=O + [CH2]C1C=CC(c2ccco2)C=C1; 85.0
- C-C: [CH2]C(C)=O + [CH]1C=CC(c2ccco2)C=C1; 60.8
- C-C: CC(=O)CC1C=C[CH]C=C1 + [c]1ccco1; 87.1
- C-H: [CH2]C(=O)CC1C=CC(c2ccco2)C=C1 + [H]; 96.2
- C-H: CC(=O)[CH]C1C=CC(c2ccco2)C=C1 + [H]; 92.5
- C-H: CC(=O)C[C]1C=CC(c2ccco2)C=C1 + [H]; 75.3
- C-H: CC(=O)CC1[C]=CC(c2ccco2)C=C1 + [H]; 109.6
- C-H: CC(=O)CC1C=[C]C(c2ccco2)C=C1 + [H]; 110.5
- C-H: CC(=O)CC1C=C[C](c2ccco2)C=C1 + [H]; 66.7
- C-H: CC(=O)CC1C=CC(c2[c]cco2)C=C1 + [H]; 120.0
- C-H: CC(=O)CC1C=CC(c2c[c]co2)C=C1 + [H]; 119.7
- C-H: CC(=O)CC1C=CC(c2cc[c]o2)C=C1 + [H]; 119.6

CC(=O)NC1C=CC(Cc2ccccc2)C=C1:

- C-C: [CH3] + O=[C]NC1C=CC(Cc2ccccc2)C=C1; 88.3
- C-N: C[C]=O + [NH]C1C=CC(Cc2ccccc2)C=C1; 99.1
- C-N: CC([NH])=O + [CH]1C=CC(Cc2ccccc2)C=C1; 74.8
- C-C: CC(=O)NC1C=C[CH]C=C1 + [CH2]c1ccccc1; 56.8
- C-C: [CH2]C1C=CC(NC(C)=O)C=C1 + [c]1ccccc1; 107.0
- C-H: [CH2]C(=O)NC1C=CC(Cc2ccccc2)C=C1 + [H]; 98.4
- N-H: CC(=O)[N]C1C=CC(Cc2ccccc2)C=C1 + [H]; 110.4
- C-H: CC(=O)N[C]1C=CC(Cc2ccccc2)C=C1 + [H]; 76.6
- C-H: CC(=O)NC1[C]=CC(Cc2ccccc2)C=C1 + [H]; 110.7
- C-H: CC(=O)NC1C=[C]C(Cc2ccccc2)C=C1 + [H]; 109.4
- C-H: CC(=O)NC1C=C[C](Cc2ccccc2)C=C1 + [H]; 78.6
- C-H: CC(=O)NC1C=CC([CH]c2ccccc2)C=C1 + [H]; 91.9
- C-H: CC(=O)NC1C=CC(Cc2[c]cccc2)C=C1 + [H]; 112.6
- C-H: CC(=O)NC1C=CC(Cc2c[c]ccc2)C=C1 + [H]; 112.8
- C-H: CC(=O)NC1C=CC(Cc2cc[c]cc2)C=C1 + [H]; 113.0

CC(=O)NC1C=CC(Cl)C=C1:

- C-C: [CH3] + O=[C]NC1C=CC(Cl)C=C1; 88.5
- C-N: C[C]=O + [NH]C1C=CC(Cl)C=C1; 97.8
- C-N: CC([NH])=O + ClC1C=C[CH]C=C1; 70.2
- C-Cl: CC(=O)NC1C=C[CH]C=C1 + [Cl]; 60.6
- C-H: [CH2]C(=O)NC1C=CC(Cl)C=C1 + [H]; 98.5
- N-H: CC(=O)[N]C1C=CC(Cl)C=C1 + [H]; 108.6
- C-H: CC(=O)N[C]1C=CC(Cl)C=C1 + [H]; 71.2
- C-H: CC(=O)NC1[C]=CC(Cl)C=C1 + [H]; 111.2
- C-H: CC(=O)NC1C=[C]C(Cl)C=C1 + [H]; 111.5
- C-H: CC(=O)NC1C=C[C](Cl)C=C1 + [H]; 75.5

CC(=O)NC1C=CC(N)C=C1:

- C-C: [CH3] + NC1C=CC(N[C]=O)C=C1; 88.1
- C-N: C[C]=O + [NH]C1C=CC(N)C=C1; 97.5
- C-N: CC([NH])=O + NC1C=C[CH]C=C1; 71.8
- C-N: CC(=O)NC1C=C[CH]C=C1 + [NH2]; 62.3
- C-H: [CH2]C(=O)NC1C=CC(N)C=C1 + [H]; 98.5
- N-H: CC(=O)[N]C1C=CC(N)C=C1 + [H]; 109.1
- C-H: CC(=O)N[C]1C=CC(N)C=C1 + [H]; 75.5
- C-H: CC(=O)NC1[C]=CC(N)C=C1 + [H]; 110.4
- C-H: CC(=O)NC1C=[C]C(N)C=C1 + [H]; 109.7
- C-H: CC(=O)NC1C=C[C](N)C=C1 + [H]; 69.3
- N-H: CC(=O)NC1C=CC([NH])C=C1 + [H]; 101.6

CC(=O)NC1C=CC(P(C)C)C=C1:

- C-C: [CH3] + CP(C)C1C=CC(N[C]=O)C=C1; 88.1
- C-N: C[C]=O + CP(C)C1C=CC([NH])C=C1; 97.7
- C-N: CC([NH])=O + CP(C)C1C=C[CH]C=C1; 70.8
- C-P: CC(=O)NC1C=C[CH]C=C1 + C[P]C; 50.1
- C-P: C[P]C1C=CC(NC(C)=O)C=C1 + [CH3]; 74.0
- C-H: [CH2]C(=O)NC1C=CC(P(C)C)C=C1 + [H]; 98.5
- N-H: CC(=O)[N]C1C=CC(P(C)C)C=C1 + [H]; 108.7
- C-H: CC(=O)N[C]1C=CC(P(C)C)C=C1 + [H]; 72.7
- C-H: CC(=O)NC1[C]=CC(P(C)C)C=C1 + [H]; 110.7
- C-H: CC(=O)NC1C=[C]C(P(C)C)C=C1 + [H]; 109.5
- C-H: CC(=O)NC1C=C[C](P(C)C)C=C1 + [H]; 76.2
- C-H: [CH2]P(C)C1C=CC(NC(C)=O)C=C1 + [H]; 96.9